## Effects of one substituent, calculated (isolated molecules, 298.15 K, ±0.5 kcal/mol)

### Bond dissociation enthalpy

substituent: molecule, product, bond dissociation enthalpy (kcal/mol)
cyclopropyl: c1ccc(-c2ccc(C3CC3)nc2)cc1, [c]1cc(C2CC2)ncc1-c1ccccc1 + [H], 110.1
methylsulfonyl: CS(=O)(=O)c1ccc(-c2ccccc2)cn1, CS(=O)(=O)c1c[c]c(-c2ccccc2)cn1 + [H], 112.5
hydroxy: Oc1ccc(-c2ccccc2)cn1, Oc1c[c]c(-c2ccccc2)cn1 + [H], 112.5
acetoxy: CC(=O)Oc1ccc(-c2ccccc2)cn1, CC(=O)Oc1c[c]c(-c2ccccc2)cn1 + [H], 112.7
ethynyl: C#Cc1ccc(-c2ccccc2)cn1, C#Cc1c[c]c(-c2ccccc2)cn1 + [H], 112.3

### Deprotonation enthalpy

substituent: molecule, product, deprotonation enthalpy (kcal/mol)
carboxy: O=C(O)CNC(=O)O, O=C(O)C[N-]C(=O)O, 338.4
4-aminophenyl: Nc1ccc(NCC(=O)O)cc1, Nc1ccc([N-]CC(=O)O)cc1, 346.9
4-nitrophenyl: O=C(O)CNc1ccc([N+](=O)[O-])cc1, O=C(O)C[N-]c1ccc([N+](=O)[O-])cc1, 327.5
4-cyanophenyl: N#Cc1ccc(NCC(=O)O)cc1, N#Cc1ccc([N-]CC(=O)O)cc1, 330.8
4-(trifluoromethyl)phenyl: O=C(O)CNc1ccc(C(F)(F)F)cc1, O=C(O)C[N-]c1ccc(C(F)(F)F)cc1, 334.7